Tautomeric equilibria (calculated, gas phase, 298.15 K, ±0.5 kcal/mol)

| tautomer A | tautomer B | ΔH (A to B) (kcal/mol) | ΔG (A to B) (kcal/mol) |
| --- | --- | --- | --- |
| COC(O)(Cl)CC=O | COC(O)(Cl)C=CO | 9.5 | 9.4 |
| CS(=O)(=O)NC[N+](=O)[O-] | CS(=O)(=O)NC=[N+]([O-])O | 11.8 | 11.3 |
| NC(=O)c1cccc(F)c1 | N=C(O)c1cccc(F)c1 | 11.4 | 11.7 |
| CS(=O)(=O)C1COC([N+](=O)[O-])C1 | CS(=O)(=O)C1C=C([NH+]([O-])O)OC1 | 36.9 | 36.6 |
| CS(=O)(=O)C1COC([N+](=O)[O-])C1 | CS(=O)(=O)C1COC(=[N+]([O-])O)C1 | 14.9 | 15.1 |